**Enthalpies of isomers of C9H16N2O3 (computed, gas phase, 298.15 K, from a machine-learned potential, ±1 kJ/mol)**

isomer	ΔH relative to the lowest isomer listed (kJ/mol)
O/N=C/N1CCC[C@H](O)[C@@H]2OCC[C@@H]21	0.0
O/N=C/N1CCC[C@H](O)[C@H]2OCC[C@H]21	1.1
O/N=C/N1CCC[C@H](O)[C@@H]2OCC[C@H]21	1.3
O/N=C\N1CCC[C@H](O)[C@H]2OCC[C@H]21	9.9